Calculated conformers (isolated molecules, atoms numbered as in the SMILES, hydrogens last, ±0.4 kJ/mol):

c1ccc(CS[C@H]2C[C@H]3CNCO[C@@H]3C2)cc1:

conformer	shape	energy above the lowest (kJ/mol)
1	C3-C4-C5-S6 -68°; C4-C5-S6-C7 -56°; C5-S6-C7-C8 173°; C8 on C9 equatorial; C15 on C14 equatorial	0.0
2	C3-C4-C5-S6 -109°; C4-C5-S6-C7 61°; C5-S6-C7-C8 159°; C8 on C9 equatorial; C15 on C14 equatorial	3.1
3	C3-C4-C5-S6 -64°; C4-C5-S6-C7 -57°; C5-S6-C7-C8 82°; C8 on C9 equatorial; C15 on C14 equatorial	5.2
4	C3-C4-C5-S6 -133°; C4-C5-S6-C7 75°; C5-S6-C7-C8 -70°; C8 on C9 equatorial; C15 on C14 equatorial	5.9
5	C3-C4-C5-S6 -90°; C4-C5-S6-C7 -177°; C5-S6-C7-C8 170°; C8 on C9 equatorial; C15 on C14 equatorial	6.6

c1ccc(CS[C@H]2C[C@@H]3CNCO[C@@H]3C2)cc1:

conformer	shape	energy above the lowest (kJ/mol)
1	C3-C4-C5-S6 68°; C4-C5-S6-C7 57°; C5-S6-C7-C8 67°; C8 on C9 axial; C15 on C14 equatorial	0.0
2	C3-C4-C5-S6 -67°; C4-C5-S6-C7 -60°; C5-S6-C7-C8 84°; C8 on C9 axial; C15 on C14 equatorial	0.5
3	C3-C4-C5-S6 60°; C4-C5-S6-C7 62°; C5-S6-C7-C8 -75°; C8 on C9 axial; C15 on C14 equatorial	3.8
4	C3-C4-C5-S6 88°; C4-C5-S6-C7 -174°; C5-S6-C7-C8 178°; C8 on C9 axial; C15 on C14 equatorial	6.5

C=C(C)CSC(=O)Cc1ccc(OC)cc1:

conformer	shape	energy above the lowest (kJ/mol)
1	C1-C2-C4-S5 -116°; C2-C4-S5-C6 -96°; C4-S5-C6-O7 -7°; S5-C6-C8-C9 -94°; C6-C8-C9-C10 -78°	0.0
2	C1-C2-C4-S5 -116°; C2-C4-S5-C6 -98°; C4-S5-C6-O7 -7°; S5-C6-C8-C9 -95°; C6-C8-C9-C10 -80°	0.2
3	C1-C2-C4-S5 -117°; C2-C4-S5-C6 -97°; C4-S5-C6-O7 -7°; S5-C6-C8-C9 -91°; C6-C8-C9-C10 -67°	0.3
4	C1-C2-C4-S5 110°; C2-C4-S5-C6 -84°; C4-S5-C6-O7 -8°; S5-C6-C8-C9 -91°; C6-C8-C9-C10 -69°	2.8
5	C1-C2-C4-S5 109°; C2-C4-S5-C6 -83°; C4-S5-C6-O7 -8°; S5-C6-C8-C9 -91°; C6-C8-C9-C10 -76°	3.0